**Reaction thermochemistry, calculated (gas phase, 298.15 K, ±0.5 to 1.1 kcal/mol)**

reaction: type, heat of reaction (kcal/mol)
- CCc1cc(OC(C)=O)cc(C2CC2)c1 + O[N+](=O)[O-] → CCc1cc(C2CC2)cc(OC(C)=O)c1[N+](=O)[O-] + O: nitration of the aromatic ring with nitric acid, -26.6
- CCc1cc(OC(C)=O)cc(C2CC2)c1 + O → CC(=O)O + CCc1cc(O)cc(C2CC2)c1: hydrolysis of the C(=O)-O bond, -1.9
- CCc1cc(OC(C)=O)cc(C2CC2)c1 + ClCl → CCc1cc(OC(C)=O)c(Cl)c(C2CC2)c1 + Cl: chlorination of the aromatic ring, -28.1
- CCc1cc(OC(C)=O)cc(C2CC2)c1 + ClCl → CCc1cc(OC(C)=O)cc(C2(Cl)CC2)c1 + Cl: chlorination of a saturated carbon, -28.3
- CCc1cc(OC(C)=O)cc(C2CC2)c1 + C → CC + CCc1cc(OC=O)cc(C2CC2)c1: exchange of groups with methane, 10.1
- CCc1cc(OC(C)=O)cc(C2CC2)c1 + [H][H] → CCCc1cc(CC)cc(OC(C)=O)c1: opening of the three-membered ring with hydrogen, -35.7
- CCc1cc(OC(C)=O)cc(C2CC2)c1 + C → CC + CC(=O)Oc1cc(C)cc(C2CC2)c1: exchange of groups with methane, 2.8
- CCc1cc(OC(C)=O)cc(C2CC2)c1 + O[N+](=O)[O-] → CCc1cc(OC(C)=O)c([N+](=O)[O-])c(C2CC2)c1 + O: nitration of the aromatic ring with nitric acid, -26.0
- COc1cc(Cc2ccccc2)c(C#N)o1 + O → COc1cc(Cc2ccccc2)c(C(N)=O)o1: addition of water to the C≡N bond, -22.2
- COc1cc(Cc2ccccc2)c(C#N)o1 + ClCl → COc1cc(Cc2ccccc2Cl)c(C#N)o1 + Cl: chlorination of the aromatic ring, -30.1
- COc1cc(Cc2ccccc2)c(C#N)o1 + ClCl → N#Cc1oc(OCCl)cc1Cc1ccccc1 + Cl: chlorination of a saturated carbon, -28.2
- COc1cc(Cc2ccccc2)c(C#N)o1 + O[N+](=O)[O-] → COc1oc(C#N)c(Cc2ccccc2)c1[N+](=O)[O-] + O: nitration of the aromatic ring with nitric acid, -24.6
- COc1cc(Cc2ccccc2)c(C#N)o1 + ClCl → COc1oc(C#N)c(Cc2ccccc2)c1Cl + Cl: chlorination of the aromatic ring, -24.4
- COc1cc(Cc2ccccc2)c(C#N)o1 + ClCl → COc1cc(C(Cl)c2ccccc2)c(C#N)o1 + Cl: chlorination of a saturated carbon, -26.8
- COc1cc(Cc2ccccc2)c(C#N)o1 + O[N+](=O)[O-] → COc1cc(Cc2cccc([N+](=O)[O-])c2)c(C#N)o1 + O: nitration of the aromatic ring with nitric acid, -30.5
- Cc1cccc(Oc2ccccc2C(F)F)c1 + ClCl → Cc1cccc(Oc2cccc(Cl)c2C(F)F)c1 + Cl: chlorination of the aromatic ring, -25.4
- Cc1cccc(Oc2ccccc2C(F)F)c1 + O[N+](=O)[O-] → Cc1cc(Oc2ccccc2C(F)F)cc([N+](=O)[O-])c1 + O: nitration of the aromatic ring with nitric acid, -30.3
- Cc1cccc(Oc2ccccc2C(F)F)c1 + O[N+](=O)[O-] → Cc1cccc(Oc2ccc([N+](=O)[O-])cc2C(F)F)c1 + O: nitration of the aromatic ring with nitric acid, -30.1
- Cc1cccc(Oc2ccccc2C(F)F)c1 + C → Cc1cccc(Oc2ccccc2C)c1 + FCF: exchange of groups with methane, 4.7
- Cc1cccc(Oc2ccccc2C(F)F)c1 + ClCl → Cc1cc(Cl)cc(Oc2ccccc2C(F)F)c1 + Cl: chlorination of the aromatic ring, -29.2
- Cc1cccc(Oc2ccccc2C(F)F)c1 + ClCl → Cc1cccc(Oc2ccccc2C(F)(F)Cl)c1 + Cl: chlorination of a saturated carbon, -28.4
- Cc1cccc(Oc2ccccc2C(F)F)c1 + ClCl → FC(F)c1ccccc1Oc1cccc(CCl)c1 + Cl: chlorination of a saturated carbon, -27.2
- CN(C)c1cccc(C(=O)CC#N)c1 + NO → CN(C)c1cccc(C(CC#N)=NO)c1 + O: oxime formation, -10.1
- CN(C)c1cccc(C(=O)CC#N)c1 + C → C#N + CCC(=O)c1cccc(N(C)C)c1: exchange of groups with methane, 6.3
- CN(C)c1cccc(C(=O)CC#N)c1 + ClCl → CN(C)c1ccc(Cl)c(C(=O)CC#N)c1 + Cl: chlorination of the aromatic ring, -25.5
- CN(C)c1cccc(C(=O)CC#N)c1 + C#N → CN(C)c1cccc(C(O)(C#N)CC#N)c1: addition of hydrogen cyanide to the carbonyl group, -9.0
- CN(C)c1cccc(C(=O)CC#N)c1 + ClCl → CN(C)c1cc(Cl)cc(C(=O)CC#N)c1 + Cl: chlorination of the aromatic ring, -29.0
- CN(C)c1cccc(C(=O)CC#N)c1 + O → CN(C)c1cccc(C(O)(O)CC#N)c1: hydration of the carbonyl group, -5.7
- CN(C)c1cccc(C(=O)CC#N)c1 + O → CN(C)c1cccc(C(=O)CC(N)=O)c1: addition of water to the C≡N bond, -20.9
- CN(C)c1cccc(C(=O)CC#N)c1 + C → CCC#N + CN(C)c1cccc(C=O)c1: exchange of groups with methane, 4.8
- O=C1CC(C(F)(F)F)CCN1Cl + C → CC1CCN(Cl)C(=O)C1 + FC(F)F: exchange of groups with methane, 7.4
- O=C1CC(C(F)(F)F)CCN1Cl + ClCl → O=C1CC(C(F)(F)F)CC(Cl)N1Cl + Cl: chlorination of a saturated carbon, -30.8
- O=C1CC(C(F)(F)F)CCN1Cl + ClCl → O=C1CC(Cl)(C(F)(F)F)CCN1Cl + Cl: chlorination of a saturated carbon, -26.8
- C=C(Br)C1CCCC1 + Br → BrCC(Br)C1CCCC1: addition of hydrogen bromide to the C=C bond, -17.2
- C=C(Br)C1CCCC1 + ClCl → C=C(Br)C1CCCC1Cl + Cl: chlorination of a saturated carbon, -31.3
- C=C(Br)C1CCCC1 + [H][H] → CC(Br)C1CCCC1: hydrogenation of the C=C bond, -30.8
- C=C(Br)C1CCCC1 + ClCl → C=C(Br)C1CCC(Cl)C1 + Cl: chlorination of a saturated carbon, -32.4
- C=C(Br)C1CCCC1 + O → CC(O)(Br)C1CCCC1: addition of water to the C=C bond, -16.8
- C=C(Br)C1CCCC1 + C → C=CBr + CC1CCCC1: exchange of groups with methane, 7.9
- C=C(Br)C1CCCC1 + O → OCC(Br)C1CCCC1: addition of water to the C=C bond, -10.0
- C=C(Br)C1CCCC1 + C=CC=C → BrC1(C2CCCC2)CC=CCC1: Diels-Alder reaction with 1,3-butadiene, -42.0
- CNc1ncc2c(n1)CCCCO2 + ClCl → CNc1ncc2c(n1)C(Cl)CCCO2 + Cl: chlorination of a saturated carbon, -28.3
- CNc1ncc2c(n1)CCCCO2 + ClCl → ClCNc1ncc2c(n1)CCCCO2 + Cl: chlorination of a saturated carbon, -32.0
- CNc1ncc2c(n1)CCCCO2 + O[N+](=O)[O-] → CNc1nc2c(c([N+](=O)[O-])n1)OCCCC2 + O: nitration of the aromatic ring with nitric acid, -26.7
- CNc1ncc2c(n1)CCCCO2 + ClCl → CNc1nc(Cl)c2c(n1)CCCCO2 + Cl: chlorination of the aromatic ring, -30.7
- C=CC(OC(C)=N)C(C)(C)C + Cl → CC(=N)OC(C(C)Cl)C(C)(C)C: addition of hydrogen chloride to the C=C bond, -15.4
- C=CC(OC(C)=N)C(C)(C)C + [H][H] → C=CC(OC(C)N)C(C)(C)C: hydrogenation of the C=N bond, -14.6
- C=CC(OC(C)=N)C(C)(C)C + ClCl → C=CC(OC(=N)CCl)C(C)(C)C + Cl: chlorination of a saturated carbon, -26.4
- C=CC(OC(C)=N)C(C)(C)C + [H][H] → CCC(OC(C)=N)C(C)(C)C: hydrogenation of the C=C bond, -31.1
- C=CC(OC(C)=N)C(C)(C)C + O → CC(=N)OC(CCO)C(C)(C)C: addition of water to the C=C bond, -13.9
- C=CC(OC(C)=N)C(C)(C)C + Cl → CC(=N)OC(CCCl)C(C)(C)C: addition of hydrogen chloride to the C=C bond, -15.9
- C=CC(OC(C)=N)C(C)(C)C + BrBr → CC(=N)OC(C(Br)CBr)C(C)(C)C: addition of bromine to the C=C bond, -27.7
- C=CC(OC(C)=N)C(C)(C)C + C → C=CC + CC(=N)OCC(C)(C)C: exchange of groups with methane, 2.8
- C=Cc1ccnc2nccc([Si](C)(C)C[Si](C)(C)C)c12 + Br → CC(Br)c1ccnc2nccc([Si](C)(C)C[Si](C)(C)C)c12: addition of hydrogen bromide to the C=C bond, -15.1
- C=Cc1ccnc2nccc([Si](C)(C)C[Si](C)(C)C)c12 + ClCl → C=Cc1ccnc2nccc([Si](C)(CCl)C[Si](C)(C)C)c12 + Cl: chlorination of a saturated carbon, -25.9
- C=Cc1ccnc2nccc([Si](C)(C)C[Si](C)(C)C)c12 + BrBr → C[Si](C)(C)C[Si](C)(C)c1ccnc2nccc(C(Br)CBr)c12: addition of bromine to the C=C bond, -24.9
- C=Cc1ccnc2nccc([Si](C)(C)C[Si](C)(C)C)c12 + Cl → CC(Cl)c1ccnc2nccc([Si](C)(C)C[Si](C)(C)C)c12: addition of hydrogen chloride to the C=C bond, -13.1
- C=Cc1ccnc2nccc([Si](C)(C)C[Si](C)(C)C)c12 + ClCl → C=Cc1ccnc2nccc([Si](C)(C)C[Si](C)(C)CCl)c12 + Cl: chlorination of a saturated carbon, -26.1
- C=Cc1ccnc2nccc([Si](C)(C)C[Si](C)(C)C)c12 + O → CC(O)c1ccnc2nccc([Si](C)(C)C[Si](C)(C)C)c12: addition of water to the C=C bond, -8.7
- C=Cc1ccnc2nccc([Si](C)(C)C[Si](C)(C)C)c12 + ClCl → C=Cc1ccnc2nc(Cl)cc([Si](C)(C)C[Si](C)(C)C)c12 + Cl: chlorination of the aromatic ring, -31.8
- C=Cc1ccnc2nccc([Si](C)(C)C[Si](C)(C)C)c12 + Cl → C[Si](C)(C)C[Si](C)(C)c1ccnc2nccc(CCCl)c12: addition of hydrogen chloride to the C=C bond, -12.6
- COC(C)=NCCl + O → COC(C)=NCO + Cl: exchange of chlorine for hydroxyl, 3.3
- COC(C)=NCCl + [H][H] → COC(C)NCCl: hydrogenation of the C=N bond, -15.9
- COC(C)=NCCl + ClCl → CC(=NCCl)OCCl + Cl: chlorination of a saturated carbon, -28.5
- COC(C)=NCCl + ClCl → COC(C)=NC(Cl)Cl + Cl: chlorination of a saturated carbon, -27.7
- COC(C)=NCCl + C → CC + COC=NCCl: exchange of groups with methane, 8.1
- Cc1ccc(-c2cccc(CCF)c2)cc1 + ClCl → Cc1ccc(-c2cccc(C(Cl)CF)c2)cc1 + Cl: chlorination of a saturated carbon, -28.3
- Cc1ccc(-c2cccc(CCF)c2)cc1 + O[N+](=O)[O-] → Cc1ccc(-c2ccc([N+](=O)[O-])c(CCF)c2)cc1 + O: nitration of the aromatic ring with nitric acid, -28.9
- Cc1ccc(-c2cccc(CCF)c2)cc1 + C → CCF + Cc1ccc(-c2cccc(C)c2)cc1: exchange of groups with methane, 2.4
- Cc1ccc(-c2cccc(CCF)c2)cc1 + ClCl → Cc1ccc(-c2ccc(Cl)c(CCF)c2)cc1 + Cl: chlorination of the aromatic ring, -29.9
- Cc1ccc(-c2cccc(CCF)c2)cc1 + O[N+](=O)[O-] → Cc1ccc(-c2cccc(CCF)c2[N+](=O)[O-])cc1 + O: nitration of the aromatic ring with nitric acid, -26.4
- Cc1ccc(-c2cccc(CCF)c2)cc1 + ClCl → FCCc1cccc(-c2ccc(CCl)cc2)c1 + Cl: chlorination of a saturated carbon, -27.2
- Cc1ccc(-c2cccc(CCF)c2)cc1 + ClCl → Cc1ccc(-c2cc(CCF)ccc2Cl)cc1 + Cl: chlorination of the aromatic ring, -27.6
- O=C(O)CCC(Cl)CCc1ccccc1 + O[N+](=O)[O-] → O=C(O)CCC(Cl)CCc1ccccc1[N+](=O)[O-] + O: nitration of the aromatic ring with nitric acid, -27.8
- O=C(O)CCC(Cl)CCc1ccccc1 + ClCl → O=C(O)CCC(Cl)(Cl)CCc1ccccc1 + Cl: chlorination of a saturated carbon, -27.6
- O=C(O)CCC(Cl)CCc1ccccc1 + O[N+](=O)[O-] → O=C(O)CCC(Cl)CCc1ccc([N+](=O)[O-])cc1 + O: nitration of the aromatic ring with nitric acid, -30.0
- O=C(O)CCC(Cl)CCc1ccccc1 + CO → COC(=O)CCC(Cl)CCc1ccccc1 + O: esterification with methanol, -4.1
- O=C(O)CCC(Cl)CCc1ccccc1 + C → CCC(Cl)CCC(=O)O + Cc1ccccc1: exchange of groups with methane, 3.9
- O=C(O)CCC(Cl)CCc1ccccc1 + ClCl → O=C(O)CCC(Cl)CCc1ccc(Cl)cc1 + Cl: chlorination of the aromatic ring, -30.0
- O=C(O)CCC(Cl)CCc1ccccc1 + O → O=C(O)CCC(O)CCc1ccccc1 + Cl: exchange of chlorine for hydroxyl, 6.2
- O=C(O)CCC(Cl)CCc1ccccc1 → O=C(O)CCC=CCc1ccccc1 + Cl: loss of hydrogen chloride, 17.1